A distorted molecule, calculated positions (Å) and forces (meV/Å, ±9). Atoms in the order of the SMILES, hydrogens last

**O=C(S)/C=C\CO**

Energy above the relaxed shape: 2278 meV

atom x y z Fx Fy Fz
O1 1.574 -0.647 0.042 1231 1150 -2349
C2 0.619 -0.882 0.681 1978 -2402 3779
S3 1.049 -2.032 2.214 -6834 1170 864
C4 -0.713 -0.454 0.672 4946 5290 -5423
C5 -1.134 0.570 -0.069 -2305 210 -362
C6 -0.356 1.421 -1.004 4892 -6091 3362
O7 0.047 0.560 -2.048 -1560 1487 -1772
H8 2.190 -2.158 1.916 5711 -459 -1752
H9 -1.327 -0.909 1.164 -6615 -5252 5503
H10 -2.246 0.662 -0.133 958 242 380
H11 -0.883 2.112 -1.370 -4004 5342 -2926
H12 0.494 1.823 -0.440 57 169 -324
H13 0.780 0.035 -1.837 1544 -857 1020